Calculated positions (bohr), displacements from the relaxed shape (bohr), forces (hartree/bohr, ±0.00018) and work on the way back, half of force times distance (hartree), a distorted molecule. Atoms in the order of the SMILES, hydrogens last

**CC(=O)/C=C\[C@H](C=O)CC(C)=O**

atom x y z dx dy dz Fx Fy Fz work
C1 1.153 5.416 -5.853 -0.068 -0.044 0.036 0.0388 0.0082 -0.0236 0.0019
C2 0.242 3.821 -3.784 -0.004 -0.028 -0.029 -0.0149 -0.0083 0.0331 0.0003
O3 -1.982 3.825 -3.106 0.003 -0.005 0.082 0.0111 -0.0005 -0.0087 0.0003
C4 2.181 2.320 -2.384 0.021 0.016 0.036 -0.0204 0.0079 -0.0177 0.0005
C5 1.671 0.441 -0.804 0.016 0.007 -0.023 -0.0138 -0.0080 0.0104 0.0003
C6 -0.890 -0.414 0.093 0.029 -0.039 -0.006 -0.0140 0.0014 -0.0074 0.0002
C7 -1.941 1.438 2.057 -0.027 0.010 -0.050 -0.0009 -0.0452 0.0251 0.0008
O8 -2.988 0.703 3.981 0.000 -0.006 -0.005 0.0062 0.0094 -0.0196 0.0000
C9 -1.104 -3.186 1.035 -0.053 -0.103 -0.023 0.0428 0.0400 0.0105 0.0033
C10 0.400 -3.587 3.517 0.063 -0.073 -0.014 -0.0227 0.0096 -0.0127 0.0010
C11 -0.656 -5.573 5.160 0.032 -0.002 -0.038 -0.0043 -0.0083 0.0225 0.0005
O12 2.190 -2.313 4.115 0.015 -0.036 0.005 0.0082 0.0034 -0.0030 0.0000
H13 2.675 6.738 -5.098 0.059 -0.055 0.069 -0.0198 -0.0154 -0.0105 0.0005
H14 2.101 4.216 -7.350 -0.072 -0.067 -0.062 -0.0089 0.0129 0.0165 0.0006
H15 -0.364 6.463 -6.721 -0.033 -0.014 0.041 -0.0032 0.0037 0.0000 0.0000
H16 4.083 2.639 -2.907 -0.033 -0.042 -0.018 0.0179 0.0044 -0.0027 0.0004
H17 3.234 -0.524 -0.014 0.005 0.047 -0.061 0.0127 -0.0097 0.0075 0.0004
H18 -2.187 -0.111 -1.525 0.049 0.019 -0.051 0.0035 -0.0044 0.0063 0.0001
H19 -1.590 3.368 1.693 0.044 -0.082 -0.022 0.0007 0.0284 -0.0055 0.0011
H20 -0.247 -4.386 -0.348 -0.008 -0.014 -0.009 0.0003 -0.0122 -0.0111 -0.0001
H21 -3.020 -3.605 1.330 0.000 0.031 0.029 -0.0243 -0.0105 0.0030 0.0001
H22 0.662 -6.014 6.672 0.034 -0.039 -0.047 0.0007 -0.0002 0.0005 0.0000
H23 -2.444 -4.947 6.041 0.033 -0.030 0.059 0.0074 0.0009 -0.0074 0.0001
H24 -1.059 -7.265 4.106 0.018 0.011 0.000 -0.0029 -0.0074 -0.0055 0.0001

Sum of the work: 0.0124 hartree. Energy above the relaxed shape: 0.0123 hartree